## Deprotonation enthalpies (calculated, gas phase, 298.15 K, machine-learned potential, ±0.5 kcal/mol)

### CC(=O)Oc1cccc(C)c1

ion formed	atom	deprotonation enthalpy (kcal/mol)
[CH2-]C(=O)Oc1cccc(C)c1	C	362.6

### CC(=O)Oc1cccc(N(C)C)c1

ion formed	atom	deprotonation enthalpy (kcal/mol)
[CH2-]C(=O)Oc1cccc(N(C)C)c1	C	363.2